Relaxed molecules: computed positions (Å); atoms in the order of the SMILES, hydrogens last

CC(=O)NCC(=O)S(C)(=O)=O

20
CC(=O)NCC(=O)S(C)(=O)=O
C 2.69 -1.27 -0.30
C 1.27 -1.31 -0.79
O 0.95 -1.09 -1.94
N 0.31 -1.58 0.16
C -1.07 -1.40 -0.21
C -1.43 0.05 -0.44
O -2.29 0.46 -1.17
S -0.54 1.24 0.66
C -1.52 2.70 0.48
O 0.78 1.51 0.17
O -0.72 0.71 1.99
H 3.35 -1.58 -1.10
H 2.91 -0.24 -0.03
H 2.83 -1.91 0.58
H 0.56 -1.53 1.13
H -1.70 -1.77 0.60
H -1.29 -1.94 -1.12
H -2.54 2.49 0.80
H -1.05 3.43 1.12
H -1.49 3.02 -0.56

Double bonds: C2=O3, C6=O7, S8=O10, S8=O11

Angles: C1–C2–O3 124°, C1–C2–N4 116°, O3–C2–N4 120°, C2–N4–C5 118°, N4–C5–C6 113°, C5–C6–O7 126°, C5–C6–S8 114°, O7–C6–S8 119°, C6–S8–C9 102°, C6–S8–O10 111°, C6–S8–O11 105°, C9–S8–O10 109°, C9–S8–O11 109°, O10–S8–O11 120°

C=C[C@H](CF)OC(=O)CC

21
C=C[C@H](CF)OC(=O)CC
C 3.18 0.82 1.21
C 2.04 0.18 1.45
C 0.73 0.64 0.90
C -0.25 1.04 1.98
F -0.41 0.01 2.89
O 0.19 -0.47 0.14
C -0.71 -0.14 -0.80
O -1.07 0.99 -1.02
C -1.18 -1.37 -1.54
C -2.25 -1.05 -2.56
H 3.21 1.69 0.57
H 4.11 0.49 1.64
H 2.01 -0.69 2.09
H 0.86 1.49 0.24
H -1.22 1.27 1.55
H 0.13 1.91 2.52
H -0.30 -1.82 -2.01
H -1.52 -2.08 -0.79
H -3.13 -0.61 -2.08
H -2.56 -1.96 -3.08
H -1.89 -0.34 -3.30

Double bonds: C1=C2, C7=O8

Angles: C1–C2–C3 123°, C2–C3–C4 113°, C2–C3–O6 106°, C4–C3–O6 110°, C3–C4–F5 110°, C3–O6–C7 115°, O6–C7–O8 124°, O6–C7–C9 111°, O8–C7–C9 125°, C7–C9–C10 112°

C3 [C@H]: H14, C4, O6 anticlockwise seen from C2

CS(=O)(=O)CCC(=O)O

17
CS(=O)(=O)CCC(=O)O
C -0.54 0.05 2.16
S 0.76 0.72 1.17
O 0.26 1.88 0.50
O 1.93 0.81 1.99
C 1.09 -0.53 -0.08
C 0.56 -0.16 -1.45
C -0.94 -0.25 -1.54
O -1.66 -0.76 -0.72
O -1.40 0.29 -2.67
H -1.41 -0.14 1.53
H -0.75 0.82 2.90
H -0.19 -0.85 2.64
H 0.68 -1.48 0.27
H 2.18 -0.60 -0.10
H 0.96 -0.84 -2.20
H 0.86 0.84 -1.73
H -2.36 0.19 -2.66

Double bonds: S2=O3, S2=O4, C7=O8

Angles: C1–S2–O3 108°, C1–S2–O4 108°, C1–S2–C5 105°, O3–S2–O4 120°, O3–S2–C5 108°, O4–S2–C5 107°, S2–C5–C6 113°, C5–C6–C7 113°, C6–C7–O8 125°, C6–C7–O9 112°, O8–C7–O9 123°

NC(=O)/C=C\Br

10
NC(=O)/C=C\Br
N 1.11 0.62 0.91
C 0.59 -0.60 0.67
O 0.98 -1.61 1.23
C -0.52 -0.73 -0.32
C -1.17 0.14 -1.09
Br -0.88 2.00 -1.23
H 0.82 1.45 0.42
H 1.88 0.67 1.56
H -0.85 -1.76 -0.40
H -1.96 -0.18 -1.75

Double bonds: C2=O3, C4=C5

Angles: N1–C2–O3 123°, N1–C2–C4 119°, O3–C2–C4 118°, C2–C4–C5 134°, C4–C5–Br6 128°

C4=C5 Z: C2 and Br6 on the same side

C#CCOC(=O)OCc1ccccc1

24
C#CCOC(=O)OCc1ccccc1
C 2.87 -1.41 4.34
C 2.32 -0.50 3.78
C 1.66 0.61 3.10
O 1.91 0.59 1.69
C 1.12 -0.25 1.01
O 0.22 -0.90 1.47
O 1.51 -0.23 -0.26
C 0.70 -1.02 -1.16
C -0.52 -0.26 -1.60
C -1.76 -0.48 -0.99
C -2.88 0.24 -1.40
C -2.77 1.18 -2.42
C -1.54 1.41 -3.03
C -0.42 0.68 -2.62
H 3.36 -2.22 4.83
H 0.59 0.58 3.28
H 2.07 1.56 3.44
H 1.35 -1.22 -2.00
H 0.43 -1.95 -0.67
H -1.83 -1.20 -0.19
H -3.83 0.06 -0.93
H -3.64 1.74 -2.73
H -1.45 2.14 -3.82
H 0.54 0.85 -3.10

Double bond: C5=O6
Triple bond: C1#C2
Aromatic bonds: C9:C10, C9:C14, C10:C11, C11:C12, C12:C13, C13:C14

Angles: C1–C2–C3 180°, C2–C3–O4 112°, C3–O4–C5 114°, O4–C5–O6 126°, O4–C5–O7 108°, O6–C5–O7 126°, C5–O7–C8 115°, O7–C8–C9 111°, C8–C9–C10 121°, C8–C9–C14 120°, C10–C9–C14 119°, C9–C10–C11 120°, C10–C11–C12 120°, C11–C12–C13 120°, C12–C13–C14 120°, C9–C14–C13 121°

N#CCCC(O)(O)Cc1ccccc1

27
N#CCCC(O)(O)Cc1ccccc1
N 1.60 -0.42 4.28
C 0.50 -0.25 3.97
C -0.88 -0.05 3.51
C -1.17 -0.75 2.18
C -0.29 -0.29 1.02
O 1.00 -0.85 1.07
O -0.24 1.11 1.10
C -0.88 -0.75 -0.32
C -0.15 -0.17 -1.50
C -0.60 1.00 -2.10
C 0.09 1.58 -3.16
C 1.24 0.97 -3.64
C 1.70 -0.20 -3.05
C 1.02 -0.77 -1.99
H -1.54 -0.43 4.28
H -1.04 1.02 3.41
H -2.21 -0.54 1.93
H -1.06 -1.83 2.28
H 1.44 -0.56 1.88
H 0.25 1.43 0.33
H -0.84 -1.84 -0.34
H -1.92 -0.44 -0.35
H -1.51 1.47 -1.73
H -0.28 2.48 -3.62
H 1.78 1.41 -4.47
H 2.60 -0.67 -3.42
H 1.38 -1.67 -1.52

Triple bond: N1#C2
Aromatic bonds: C9:C10, C9:C14, C10:C11, C11:C12, C12:C13, C13:C14

Angles: N1–C2–C3 177°, C2–C3–C4 113°, C3–C4–C5 114°, C4–C5–O6 112°, C4–C5–O7 106°, C4–C5–C8 111°, O6–C5–O7 111°, O6–C5–C8 105°, O7–C5–C8 111°, C5–C8–C9 113°, C8–C9–C10 120°, C8–C9–C14 121°, C10–C9–C14 119°, C9–C10–C11 121°, C10–C11–C12 119°, C11–C12–C13 120°, C12–C13–C14 121°, C9–C14–C13 120°

[SiH3]CC(=S)Br

10
[SiH3]CC(=S)Br
Si 0.45 -1.27 0.11
C -0.73 0.21 0.19
C -0.02 1.47 -0.15
S 0.68 2.49 0.89
Br 0.08 1.76 -2.05
H -0.31 -2.47 0.52
H 1.56 -1.04 1.05
H 0.96 -1.44 -1.26
H -1.55 0.03 -0.51
H -1.11 0.27 1.21

Double bond: C3=S4

Angles: Si1–C2–C3 111°, C2–C3–S4 127°, C2–C3–Br5 112°, S4–C3–Br5 121°

O=C(O)[C@H](NC1CCC1)C(F)(F)F

23
O=C(O)[C@H](NC1CCC1)C(F)(F)F
O 1.33 -0.78 2.36
C 1.76 -0.11 1.46
O 2.60 0.92 1.63
C 1.37 -0.30 -0.01
N 0.05 -0.85 -0.18
C -0.99 0.11 0.14
C -2.43 -0.34 -0.13
C -2.72 1.08 -0.65
C -1.20 1.26 -0.85
C 2.38 -1.22 -0.68
F 2.27 -2.48 -0.24
F 2.20 -1.24 -2.00
F 3.64 -0.82 -0.45
H 2.81 0.96 2.58
H 1.44 0.66 -0.51
H -0.04 -1.66 0.42
H -0.90 0.50 1.17
H -3.01 -0.72 0.71
H -2.44 -1.07 -0.94
H -3.10 1.73 0.14
H -3.36 1.18 -1.52
H -0.76 2.23 -0.62
H -0.90 0.95 -1.85

Double bond: O1=C2

Angles: O1–C2–O3 124°, O1–C2–C4 124°, O3–C2–C4 112°, C2–C4–N5 113°, C2–C4–C10 109°, N5–C4–C10 109°, C4–N5–C6 112°, N5–C6–C7 116°, N5–C6–C9 117°, C7–C6–C9 89°, C6–C7–C8 88°, C7–C8–C9 88°, C6–C9–C8 88°, C4–C10–F11 112°, C4–C10–F12 111°, C4–C10–F13 112°, F11–C10–F12 107°, F11–C10–F13 108°, F12–C10–F13 108°

C4 [C@H]: H15, N5, C10 anticlockwise seen from C2